Electron affinities of radicals, computed (isolated molecules, 298.15 K, ±0.02 eV)

| radical | anion | electron affinity (eV) |
| --- | --- | --- |
| CO[CH]C(=O)N(C)CO | CO[CH-]C(=O)N(C)CO | 1.630 |
| N#C[C]1CCSC1 | N#C[C-]1CCSC1 | 1.728 |
| COCC(=O)N(C)C[O] | COCC(=O)N(C)C[O-] | 2.684 |